Calculated forces (±0.009 eV/Å), one bond to hydrogen stretched or pressed. Atoms in the order of the SMILES, hydrogens last

molecule                      bond    relaxed length (Å)  length (Å)  force on H, away from its neighbour (eV/Å)  energy above the relaxed shape (eV)
CN(C)c1ccc(-c2ccc(C#N)cc2)s1  C1–H17  1.088               1.414       -4.485                                      0.993
C=C[C@@H](CC(=O)O)N/C=C/Cl    C4–H16  1.094               1.005       3.657                                       0.146
C=C[C@@H](N/C=C\C(C)=O)OC     C1–H13  1.080               0.950       6.719                                       0.385
C=C(C)/C=C/C=C/C=C\CO         C1–H13  1.081               0.950       6.720                                       0.384